Calculated interaction energies (gas phase, molecules kept rigid in the shapes that they have in contact, zero with the same shapes far apart, machine-learned potential, ±0.4 kJ/mol)

tetrahydrofuran, C1CCOC1 and dimethyl sulfoxide, CS(C)=O, C···S

{"distance_angstrom": 3.66, "energy_kj_per_mol": -13.0}
{"distance_angstrom": 3.86, "energy_kj_per_mol": -24.4}
{"distance_angstrom": 4.06, "energy_kj_per_mol": -27.0}
{"distance_angstrom": 4.26, "energy_kj_per_mol": -25.6}
{"distance_angstrom": 4.46, "energy_kj_per_mol": -22.5}
{"distance_angstrom": 4.76, "energy_kj_per_mol": -17.4}
{"distance_angstrom": 5.06, "energy_kj_per_mol": -13.0}
{"distance_angstrom": 5.56, "energy_kj_per_mol": -8.0}
{"distance_angstrom": 6.06, "energy_kj_per_mol": -5.0}
{"distance_angstrom": 7.06, "energy_kj_per_mol": -2.2}
{"distance_angstrom": 8.06, "energy_kj_per_mol": -1.1}
{"distance_angstrom": 10.06, "energy_kj_per_mol": -0.4}

C=C[C@@H](C)Br and hydrogen sulfide, S, Br···S

{"distance_angstrom": 3.73, "energy_kj_per_mol": -9.3}
{"distance_angstrom": 3.93, "energy_kj_per_mol": -13.2}
{"distance_angstrom": 4.13, "energy_kj_per_mol": -14.1}
{"distance_angstrom": 4.33, "energy_kj_per_mol": -13.5}
{"distance_angstrom": 4.53, "energy_kj_per_mol": -12.3}
{"distance_angstrom": 4.83, "energy_kj_per_mol": -10.1}
{"distance_angstrom": 5.13, "energy_kj_per_mol": -8.1}
{"distance_angstrom": 5.63, "energy_kj_per_mol": -5.3}
{"distance_angstrom": 6.13, "energy_kj_per_mol": -3.5}
{"distance_angstrom": 7.13, "energy_kj_per_mol": -1.5}
{"distance_angstrom": 8.13, "energy_kj_per_mol": -0.7}
{"distance_angstrom": 10.13, "energy_kj_per_mol": -0.2}

CO[SiH2]Cl and chloroform, ClC(Cl)Cl, Si···Cl

{"distance_angstrom": 3.34, "energy_kj_per_mol": -5.8}
{"distance_angstrom": 3.54, "energy_kj_per_mol": -10.4}
{"distance_angstrom": 3.74, "energy_kj_per_mol": -11.5}
{"distance_angstrom": 3.94, "energy_kj_per_mol": -10.9}
{"distance_angstrom": 4.14, "energy_kj_per_mol": -9.6}
{"distance_angstrom": 4.44, "energy_kj_per_mol": -7.4}
{"distance_angstrom": 4.74, "energy_kj_per_mol": -5.5}
{"distance_angstrom": 5.24, "energy_kj_per_mol": -3.3}
{"distance_angstrom": 5.74, "energy_kj_per_mol": -2.0}
{"distance_angstrom": 6.74, "energy_kj_per_mol": -0.9}
{"distance_angstrom": 7.74, "energy_kj_per_mol": -0.4}
{"distance_angstrom": 9.74, "energy_kj_per_mol": -0.1}

guanidinium, NC(N)=[NH2+] and fluorobenzene, Fc1ccccc1, H···F

{"distance_angstrom": 1.56, "energy_kj_per_mol": -27.6}
{"distance_angstrom": 1.76, "energy_kj_per_mol": -50.6}
{"distance_angstrom": 1.96, "energy_kj_per_mol": -55.6}
{"distance_angstrom": 2.16, "energy_kj_per_mol": -52.9}
{"distance_angstrom": 2.36, "energy_kj_per_mol": -47.4}
{"distance_angstrom": 2.66, "energy_kj_per_mol": -38.6}
{"distance_angstrom": 2.96, "energy_kj_per_mol": -31.0}
{"distance_angstrom": 3.46, "energy_kj_per_mol": -21.8}
{"distance_angstrom": 3.96, "energy_kj_per_mol": -16.0}
{"distance_angstrom": 4.96, "energy_kj_per_mol": -9.3}
{"distance_angstrom": 5.96, "energy_kj_per_mol": -5.7}
{"distance_angstrom": 7.96, "energy_kj_per_mol": -2.8}